Computed positions (Å), displacements from the relaxed shape (Å), forces (kJ/mol/Å, ±0.9) and work on the way back, half of force times distance (kJ/mol), distorted molecules. Atoms in the order of the SMILES, hydrogens last

C[Si](C)(C)C[C@](O)(C#N)c1ccc(F)cc1:

32
positions, displacements, forces, work
C -0.180 -2.062 0.562 -0.089 -0.023 0.048 637.6 -196.5 -219.6 31.4
Si -0.570 -1.244 -0.900 0.147 0.020 0.166 -297.3 -300.3 -557.4 71.1
C 0.640 -1.237 -2.298 -0.027 -0.089 0.014 -105.0 613.6 158.6 24.8
C -2.134 -2.339 -1.766 -0.029 -0.036 -0.009 94.6 270.8 64.6 6.5
C -1.306 0.365 -0.805 0.197 -0.060 -0.091 -616.6 151.6 94.9 69.6
C -0.644 1.568 -0.383 -0.021 -0.066 0.015 -272.4 225.6 224.5 2.9
O -1.656 2.757 -0.160 -0.143 0.065 -0.106 209.4 -131.9 63.2 22.6
C 0.093 2.011 -1.397 -0.027 -0.021 0.221 661.4 404.7 -1025.2 126.5
N 0.792 2.338 -2.348 0.098 -0.027 0.217 -343.2 -150.3 463.6 -35.5
C 0.317 1.342 0.654 -0.026 -0.008 -0.088 153.1 -128.2 569.3 26.5
C 1.647 1.183 0.492 -0.068 -0.040 -0.059 446.1 -70.3 -33.7 12.8
C 2.565 0.820 1.640 0.013 -0.077 0.024 -1590.5 95.0 -134.5 15.6
C 1.842 0.557 2.742 -0.147 -0.155 -0.121 546.8 22.1 584.5 77.3
F 2.933 0.272 3.895 0.146 -0.124 0.001 -249.7 25.8 -208.9 19.9
C 0.558 0.876 3.230 -0.072 0.026 0.140 1415.4 475.1 -2194.0 198.4
C 0.004 1.048 2.053 0.194 -0.123 0.033 -1022.1 361.7 -183.2 124.4
H 0.747 -1.550 0.810 -0.011 -0.053 -0.120 3.8 42.9 125.1 8.7
H 0.324 -3.068 0.360 0.097 -0.003 0.037 -119.4 92.8 -6.1 6.0
H -0.855 -2.144 1.248 0.018 -0.073 -0.026 -357.9 -23.3 413.9 7.8
H 1.501 -0.580 -2.041 -0.022 0.012 -0.112 -31.4 -11.8 -1.2 -0.3
H 1.071 -1.975 -2.722 0.059 0.178 -0.156 259.7 -587.3 -191.8 29.6
H 0.264 -0.748 -3.226 -0.080 -0.088 0.006 -48.7 20.6 89.5 -1.3
H -2.416 -1.861 -2.734 0.063 0.029 -0.039 33.0 -45.6 55.3 0.7
H -3.012 -2.251 -1.117 -0.069 0.106 -0.057 9.1 -34.1 -3.6 2.0
H -1.814 -3.347 -1.902 -0.045 -0.025 0.048 4.1 -69.1 -9.7 -0.5
H -2.051 0.295 0.144 0.115 -0.003 -0.002 86.9 -43.1 -201.0 -5.3
H -2.004 0.694 -1.738 0.140 -0.002 -0.180 150.8 -118.7 198.4 7.2
H -1.052 3.498 0.108 -0.064 0.039 -0.086 -86.6 -81.9 -32.4 -2.6
H 2.209 1.229 -0.483 0.066 -0.148 -0.054 -97.7 34.5 90.1 8.2
H 3.438 0.794 1.538 -0.180 0.000 0.053 1234.9 -67.2 -118.9 114.3
H 0.223 0.631 3.903 -0.013 -0.075 -0.182 -1030.3 -684.1 2098.2 158.6
H -1.303 1.334 2.399 -0.049 0.046 0.224 322.2 -93.2 -172.7 29.4

Sum of the work: 1157.2 kJ/mol. Energy above the relaxed shape: 1124.8 kJ/mol

N#Cc1ccc([C@H]2O[C@@H]2B(O)O)cc1:

22
positions, displacements, forces, work
N 5.538 -0.818 -0.125 -0.060 -0.046 -0.004 1030.2 -295.8 -38.1 24.0
C 4.503 -0.510 -0.079 0.034 0.002 0.024 -1205.0 334.9 27.6 19.8
C 3.039 -0.149 -0.080 -0.031 0.047 0.002 299.6 -174.6 -26.8 8.8
C 2.282 -0.493 -1.185 0.008 -0.003 0.006 -51.4 39.3 -61.0 0.4
C 0.952 -0.180 -1.198 0.031 0.009 -0.031 -184.0 21.1 59.3 3.7
C 0.346 0.387 -0.026 -0.009 -0.021 0.014 156.9 44.8 -140.3 2.2
C -1.064 0.685 -0.028 0.033 -0.017 -0.037 -171.7 213.2 169.6 7.8
O -1.834 0.703 -1.251 -0.045 -0.032 -0.022 83.0 101.9 -25.5 3.2
C -2.121 -0.270 -0.290 -0.022 0.074 0.019 283.9 -424.1 -140.7 20.2
B -3.470 -0.260 0.312 0.066 -0.009 -0.020 -401.7 143.2 162.8 15.5
O -4.031 -1.181 1.145 0.019 0.020 -0.010 127.0 -142.7 5.0 0.2
O -4.316 0.845 0.107 -0.026 0.001 0.024 234.3 -5.0 -135.6 4.7
C 1.168 0.833 1.017 0.010 0.119 -0.039 -118.8 -162.5 262.8 15.4
C 2.491 0.351 1.057 -0.021 -0.061 0.014 -151.0 199.8 -79.4 5.1
H 2.670 -0.928 -2.076 -0.050 0.022 -0.015 68.4 -22.1 -25.3 1.8
H 0.300 -0.356 -2.090 0.003 0.041 -0.066 70.4 3.5 92.9 2.9
H -1.372 1.465 0.735 0.019 -0.017 0.029 44.5 -59.2 -115.7 0.8
H -1.639 -1.311 -0.570 0.032 -0.017 0.051 -108.5 167.1 40.9 2.1
H -3.469 -1.981 1.308 -0.002 -0.037 0.008 -81.2 121.2 -25.3 2.3
H -3.805 1.422 -0.542 0.043 0.011 0.014 -116.2 -81.6 113.3 2.2
H 0.711 1.171 2.068 -0.012 -0.020 0.144 85.2 -29.7 -262.1 19.1
H 3.097 0.704 1.821 -0.040 0.060 -0.071 106.5 7.2 141.6 6.9

Sum of the work: 168.9 kJ/mol. Energy above the relaxed shape: 168.4 kJ/mol

CO/C(COC(C)=O)=N/CB(O)O:

25
positions, displacements, forces, work
C 0.828 0.791 2.693 0.000 0.000 0.000 3.3 1.9 -1.6 0.0
O 1.221 0.709 1.325 0.000 0.000 0.000 1.9 11.1 2.8 0.0
C 0.750 -0.367 0.663 0.000 0.000 0.000 -2.8 -7.1 6.6 0.0
C 1.182 -0.340 -0.787 0.000 0.000 0.000 4.9 -3.3 5.7 0.0
O 1.404 0.985 -1.270 0.000 0.000 0.000 -9.9 8.1 -3.0 0.0
C 0.322 1.776 -1.255 0.000 0.000 0.000 25.4 -1.0 -1.6 0.0
C 0.646 3.156 -1.728 0.000 0.000 0.000 -2.8 -1.3 -0.5 0.0
O -0.772 1.395 -0.911 0.000 0.000 0.000 -21.4 -12.0 2.2 0.0
N 0.066 -1.256 1.239 0.000 0.000 0.000 21.3 0.4 0.9 0.0
C -0.432 -2.404 0.493 0.000 0.000 0.000 -92.0 87.8 -58.5 0.0
B -1.900 -2.026 -0.251 -0.057 0.143 -0.052 405.6 -1174.4 393.8 105.8
O -2.311 -0.975 -0.631 0.000 0.000 0.000 -312.6 856.6 -295.5 0.0
O -2.609 -3.281 -0.399 0.000 0.000 0.000 43.0 212.5 -14.3 0.0
H 1.280 1.704 3.067 0.000 0.000 0.000 -0.8 -0.8 -0.3 0.0
H 1.186 -0.073 3.247 0.000 0.000 0.000 -0.4 -0.8 -0.4 0.0
H -0.255 0.834 2.773 0.000 0.000 0.000 -0.7 -0.3 0.6 0.0
H 2.139 -0.844 -0.902 0.000 0.000 0.000 -2.4 -0.5 -1.9 0.0
H 0.435 -0.835 -1.403 0.000 0.000 0.000 1.8 -2.1 -1.8 0.0
H 0.826 3.130 -2.802 0.000 0.000 0.000 0.5 -0.6 0.6 0.0
H 1.551 3.510 -1.245 0.000 0.000 0.000 1.0 0.3 1.2 0.0
H -0.188 3.815 -1.517 0.000 0.000 0.000 -1.1 0.6 -0.1 0.0
H 0.274 -2.757 -0.270 0.000 0.000 0.000 -3.1 4.0 -3.4 0.0
H -0.539 -3.231 1.193 0.000 0.000 0.000 -29.9 9.5 -12.3 0.0
H -1.735 -0.209 -0.514 0.000 0.000 0.000 -6.2 42.8 -13.0 0.0
H -3.423 -3.062 -0.859 0.000 0.000 0.000 -22.6 -31.7 -6.4 0.0

Sum of the work: 105.8 kJ/mol. Energy above the relaxed shape: 93.5 kJ/mol

COC(=O)C=C=CC[SiH3]:

19
positions, displacements, forces, work
C -2.240 0.121 -2.082 0.047 0.008 0.105 -189.4 55.0 -508.4 30.9
O -1.346 -0.356 -1.214 0.044 -0.012 -0.043 150.4 -119.1 174.2 -0.3
C -1.017 -1.689 -1.347 0.052 -0.047 -0.084 -54.1 237.8 210.0 15.8
O -1.482 -2.395 -2.170 0.003 -0.019 -0.045 -6.2 -99.0 -102.4 -3.2
C -0.179 -2.031 -0.179 -0.033 0.053 0.015 72.0 -463.3 -196.4 14.9
C 0.260 -1.296 0.767 -0.034 -0.009 0.016 126.2 311.7 262.0 1.5
C 0.707 -0.429 1.702 -0.030 0.051 0.025 -9.1 -191.7 -195.0 7.2
C 1.960 0.404 1.564 0.004 0.017 0.032 86.7 -133.3 -32.3 1.5
Si 1.471 2.141 1.218 0.005 -0.040 -0.031 -21.9 116.3 205.8 5.6
H -3.217 -0.415 -2.191 0.006 0.021 -0.053 69.3 22.2 83.3 1.8
H -2.422 1.192 -1.986 0.025 0.027 -0.008 17.4 -21.7 59.9 0.3
H -1.843 0.003 -3.163 0.003 0.024 0.008 -37.8 25.3 133.8 -0.8
H 0.165 -3.158 -0.226 0.018 -0.035 0.018 -65.6 213.8 18.1 4.2
H 0.163 -0.418 2.614 0.001 -0.024 0.022 -38.5 29.9 63.7 -0.3
H 2.593 0.316 2.473 0.027 -0.010 0.038 -49.0 21.4 -38.2 1.5
H 2.608 0.007 0.735 0.040 -0.041 0.039 -67.0 33.3 58.2 0.9
H 0.545 2.598 2.381 -0.022 -0.019 0.046 63.4 -32.8 -84.1 2.3
H 0.750 2.309 0.011 -0.013 -0.001 0.052 -51.5 -3.8 -104.4 2.4
H 2.645 3.036 1.237 -0.023 -0.004 -0.008 4.7 -1.9 -8.1 0.0

Sum of the work: 86.1 kJ/mol. Energy above the relaxed shape: 87.2 kJ/mol